Reaction energies (calculated, gas phase, 298.15 K, ±0.8 kcal/mol)

reaction	type	ΔH (kcal/mol)	ΔG (kcal/mol)
CN(C)c1ccc(S(C)(=O)=O)nc1 + ClCl (chlorine) ⇌ CN(C)c1cnc(S(C)(=O)=O)c(Cl)c1 + Cl (hydrogen chloride)	chlorination of the aromatic ring	-24.4	-23.7
CN(C)c1ccc(S(C)(=O)=O)nc1 + ClCl (chlorine) ⇌ CN(CCl)c1ccc(S(C)(=O)=O)nc1 + Cl (hydrogen chloride)	chlorination of a saturated carbon	-31.8	-30.8